Electron affinities of radicals (calculated, gas phase, 298.15 K, from a machine-learned potential, ±0.02 eV):

radical	anion	electron affinity (eV)
N#C[C]1CCCC(Br)C1	N#C[C-]1CCCC(Br)C1	1.721
c1ccc2c3c(nnc2c1)CC[N]C3	c1ccc2c3c(nnc2c1)CC[N-]C3	1.402
O=C[CH]CC(F)Cl	O=C[CH-]CC(F)Cl	2.309